Geometry of C=CO[C@H](/C=C/[C@@H]1CO1)c1ccco1, C11H12O3, computed (isolated molecules, Å, at the energy minimum)

Rotational constants (GHz): 0.982, 0.449, 0.343

26
C11H12O3
C -2.252 -0.693 -2.531
O 1.378 1.025 -0.453
C 0.807 2.769 -2.038
H 1.717 -0.755 3.946
C 0.026 0.870 -0.048
H 1.219 3.465 -2.750
C 0.007 0.141 1.263
H 2.075 -0.105 1.504
O -0.382 -1.118 -1.388
H -3.086 -0.815 -3.199
O -0.293 -1.338 3.674
H -1.090 -2.596 -2.647
H -0.432 1.856 0.083
H 0.178 -2.866 2.277
C 0.511 -2.424 3.208
H -2.465 1.381 -1.671
C -1.281 -1.604 -2.283
C 1.088 -0.289 1.907
C 1.650 1.957 -1.400
C -0.787 0.141 -1.068
C -1.927 0.452 -1.735
H 2.713 1.979 -1.593
C 1.010 -1.044 3.177
H -0.260 2.761 -1.895
H -0.976 -0.047 1.679
H 0.851 -3.103 3.979